**Isomers of C12H22N6S2 (computed, isolated molecules, 298.15 K, from a machine-learned potential, ±0.3 kcal/mol)**

{"isomer": "CN(c1nnsn1)[C@H]1NCC[C@H]2C[C@](C)(CN)CS[C@@H]21", "enthalpy_above_the_lowest_of_these_kcal_per_mol": 0.0}
{"isomer": "CN(c1nnsn1)[C@H]1NCC[C@H]2C[C@@](C)(CN)CS[C@@H]21", "enthalpy_above_the_lowest_of_these_kcal_per_mol": 4.1}
{"isomer": "CN(c1nnsn1)[C@H]1NCC[C@@H]2C[C@](C)(CN)CS[C@H]21", "enthalpy_above_the_lowest_of_these_kcal_per_mol": 5.3}
{"isomer": "CN(c1nnsn1)[C@H]1NCC[C@H]2C[C@](C)(CN)CS[C@H]21", "enthalpy_above_the_lowest_of_these_kcal_per_mol": 10.2}